# Calculated bond strengths (isolated molecules, 298.15 K, from a machine-learned potential, ±0.6 kcal/mol)

## CC(=O)CNS(=O)(=O)CC(N)=O

| bond | radicals formed | bond dissociation enthalpy (kcal/mol) |
| --- | --- | --- |
| C-C | [CH3] (methyl radical) + NC(=O)CS(=O)(=O)NC[C]=O | 87.8 |
| C-C | C[C]=O (acetyl radical) + [CH2]NS(=O)(=O)CC(N)=O | 80.9 |
| C-N | [CH2]C(C)=O + [NH]S(=O)(=O)CC(N)=O | 87.2 |
| N-S | CC(=O)C[NH] + NC(=O)C[S](=O)=O | 77.7 |
| C-S | CC(=O)CN[S](=O)=O + [CH2]C(N)=O | 72.1 |
| C-C | [CH2]S(=O)(=O)NCC(C)=O + N[C]=O | 90.4 |
| C-N | CC(=O)CNS(=O)(=O)C[C]=O + [NH2] (amino radical) | 102.2 |
| C-H | [CH2]C(=O)CNS(=O)(=O)CC(N)=O + [H] (hydrogen atom) | 97.7 |
| C-H | CC(=O)[CH]NS(=O)(=O)CC(N)=O + [H] (hydrogen atom) | 84.5 |
| N-H | CC(=O)C[N]S(=O)(=O)CC(N)=O + [H] (hydrogen atom) | 107.0 |
| C-H | CC(=O)CNS(=O)(=O)[CH]C(N)=O + [H] (hydrogen atom) | 99.7 |
| N-H | CC(=O)CNS(=O)(=O)CC([NH])=O + [H] (hydrogen atom) | 114.2 |

## O=C(NCCc1ccccc1)c1cccc(Cl)c1

| bond | radicals formed | bond dissociation enthalpy (kcal/mol) |
| --- | --- | --- |
| C-N | O=[C]c1cccc(Cl)c1 + [NH]CCc1ccccc1 | 98.6 |
| C-N | [NH]C(=O)c1cccc(Cl)c1 + [CH2]Cc1ccccc1 | 97.4 |
| C-C | [CH2]NC(=O)c1cccc(Cl)c1 + [CH2]c1ccccc1 (benzyl radical) | 73.0 |
| C-C | [CH2]CNC(=O)c1cccc(Cl)c1 + [c]1ccccc1 (phenyl radical) | 105.4 |
| C-C | O=[C]NCCc1ccccc1 + Clc1c[c]ccc1 | 101.8 |
| C-Cl | O=C(NCCc1ccccc1)c1c[c]ccc1 + [Cl] (chlorine atom) | 96.9 |
| N-H | O=C([N]CCc1ccccc1)c1cccc(Cl)c1 + [H] (hydrogen atom) | 107.1 |
| C-H | O=C(N[CH]Cc1ccccc1)c1cccc(Cl)c1 + [H] (hydrogen atom) | 93.1 |
| C-H | O=C(NC[CH]c1ccccc1)c1cccc(Cl)c1 + [H] (hydrogen atom) | 91.3 |
| C-H | O=C(NCCc1[c]cccc1)c1cccc(Cl)c1 + [H] (hydrogen atom) | 112.7 |
| C-H | O=C(NCCc1c[c]ccc1)c1cccc(Cl)c1 + [H] (hydrogen atom) | 112.6 |
| C-H | O=C(NCCc1cc[c]cc1)c1cccc(Cl)c1 + [H] (hydrogen atom) | 113.0 |
| C-H | O=C(NCCc1ccccc1)c1[c]ccc(Cl)c1 + [H] (hydrogen atom) | 112.0 |
| C-H | O=C(NCCc1ccccc1)c1c[c]cc(Cl)c1 + [H] (hydrogen atom) | 112.9 |
| C-H | O=C(NCCc1ccccc1)c1cc[c]c(Cl)c1 + [H] (hydrogen atom) | 114.6 |
| C-H | O=C(NCCc1ccccc1)c1[c]c(Cl)ccc1 + [H] (hydrogen atom) | 112.9 |

## COC(=O)C(C#N)Cc1ccc(F)cc1

| bond | radicals formed | bond dissociation enthalpy (kcal/mol) |
| --- | --- | --- |
| C-O | [CH3] (methyl radical) + N#CC(Cc1ccc(F)cc1)C([O])=O | 90.4 |
| C-O | C[O] (methoxy radical) + N#CC([C]=O)Cc1ccc(F)cc1 | 102.3 |
| C-C | CO[C]=O + N#C[CH]Cc1ccc(F)cc1 | 83.2 |
| C-C | COC(=O)[CH]Cc1ccc(F)cc1 + [C]#N | 111.4 |
| C-C | COC(=O)[CH]C#N + [CH2]c1ccc(F)cc1 | 68.7 |
| C-C | [CH2]C(C#N)C(=O)OC + Fc1cc[c]cc1 | 106.2 |
| C-F | COC(=O)C(C#N)Cc1cc[c]cc1 + [F] (fluorine atom) | 126.6 |
| C-H | [CH2]OC(=O)C(C#N)Cc1ccc(F)cc1 + [H] (hydrogen atom) | 100.4 |
| C-H | COC(=O)[C](C#N)Cc1ccc(F)cc1 + [H] (hydrogen atom) | 87.2 |
| C-H | COC(=O)C(C#N)[CH]c1ccc(F)cc1 + [H] (hydrogen atom) | 90.7 |
| C-H | COC(=O)C(C#N)Cc1[c]cc(F)cc1 + [H] (hydrogen atom) | 113.2 |
| C-H | COC(=O)C(C#N)Cc1c[c]c(F)cc1 + [H] (hydrogen atom) | 115.3 |